Computed electron affinities of radicals (isolated molecules, 298.15 K, from a machine-learned potential, ±0.6 kcal/mol):

radical: anion; electron affinity (kcal/mol)
CC(C)C(C)(C)C[O]: CC(C)C(C)(C)C[O-]; 46.0
C[N]c1cc(N)nnc1OC(C)P(C)C: C[N-]c1cc(N)nnc1OC(C)P(C)C; 58.0
CNc1cc([NH])nnc1OC(C)P(C)C: CNc1cc([NH-])nnc1OC(C)P(C)C; 45.8